Reaction enthalpies from bond strengths (computed, gas phase, 298.15 K, bond dissociation enthalpies in kJ/mol, ±2 kJ/mol):

COC(C)CS + F → COC(C)F + CS; broken C-C in COC(C)CS 335, F-H in F 570; formed C-F in COC(C)F 496, C-H in CS 397; ΔH 905 - 893 = 12 kJ/mol

CCOc1cocn1 + [H][H] → Oc1cocn1 + CC; broken O-C in CCOc1cocn1 261, H-H in [H][H] 435; formed O-H in Oc1cocn1 350, C-H in CC 423; ΔH 696 - 773 = -77 kJ/mol

CS(=O)c1cccs1 + BrBr → CS(=O)c1ccc(Br)s1 + Br; broken C-H in CS(=O)c1cccs1 490, Br-Br in BrBr 192; formed C-Br in CS(=O)c1ccc(Br)s1 347, H-Br in Br 365; ΔH 682 - 712 = -30 kJ/mol

CC(=O)OCC(C)(C)N + BrBr → NBr + CC(=O)OCC(C)(C)Br; broken N-C in CC(=O)OCC(C)(C)N 363, Br-Br in BrBr 192; formed N-Br in NBr 218, C-Br in CC(=O)OCC(C)(C)Br 295; ΔH 555 - 513 = 42 kJ/mol